## Acidities (computed, gas phase, 298.15 K, machine-learned potential, ±2 kJ/mol)

### COC(=O)C(C)(C)CNC(C)=O

ion formed,atom,deprotonation enthalpy (kJ/mol)
COC(=O)C(C)(C)C[N-]C(C)=O,N,1493
[CH2-]C(=O)NCC(C)(C)C(=O)OC,C,1573

### COC(=O)C(C)(C)CO

ion formed,atom,deprotonation enthalpy (kJ/mol)
COC(=O)C(C)(C)C[O-],O,1547